Tautomeric equilibria (computed, gas phase, 298.15 K, from a machine-learned potential, ±1.7 kJ/mol):

tautomer A,tautomer B,ΔH (A to B) (kJ/mol),ΔG (A to B) (kJ/mol)
CSCC(O)C=[N+]([O-])O,CSCC(O)C[N+](=O)[O-],-48.3,-46.4
N#CCC(O)C=C(O)O,N#CCC(O)CC(=O)O,-99.5,-98.9
N#CCC(O)CC(=N)O,N#CCC(O)CC(N)=O,-58.0,-58.1
N#CCC(O)C=C(N)O,N#CCC(O)CC(N)=O,-97.6,-97.7
N=C(O)CC(O)CBr,NC(=O)CC(O)CBr,-55.2,-58.2
NC(O)=CC(O)CBr,NC(=O)CC(O)CBr,-92.1,-94.5
NC(=O)CC(O)C=CO,NC(=O)CC(O)CC=O,-25.3,-25.7
N=C(O)CC(O)CC=O,NC(=O)CC(O)CC=O,-50.2,-52.1
N=C(O)CC(O)C=CO,NC(=O)CC(O)CC=O,-86.5,-88.9
NC(O)=CC(O)CC=O,NC(=O)CC(O)CC=O,-99.6,-99.9
N=C(O)CC(O)CF,NC(=O)CC(O)CF,-59.1,-61.5
NC(O)=CC(O)CF,NC(=O)CC(O)CF,-88.6,-91.3
NCCC(O)C=C(O)O,NCCC(O)CC(=O)O,-90.6,-89.8
NCCC(O)C=[N+]([O-])O,NCCC(O)C[N+](=O)[O-],-51.2,-51.0